Tautomers (calculated, isolated molecules, 298.15 K, from a machine-learned potential, ±2 kJ/mol):

| tautomer A | tautomer B | ΔH (A to B) (kJ/mol) | ΔG (A to B) (kJ/mol) | B at equilibrium (%) |
| --- | --- | --- | --- | --- |
| CCC=C(O)C=CCS(C)(=O)=O | CCCC(=O)C=CCS(C)(=O)=O | -35.0 | -34.0 | >99 |
| CCC=C(O)C=CCSC | CCCC(=O)C=CCSC | -40.6 | -40.0 | >99 |
| CCC=C(O)C=CC=[N+]([O-])O | CCCC(=O)C=CC[N+](=O)[O-] | -56.1 | -56.9 | >99 |
| CCCC(O)=CC=C[N+](=O)[O-] | CCCC(=O)C=CC[N+](=O)[O-] | -21.2 | -21.6 | >99 |
| CCC=C(O)C=CC[N+](=O)[O-] | CCCC(=O)C=CC[N+](=O)[O-] | -33.1 | -32.4 | >99 |
| CCCC(=O)CC=C=[N+]([O-])O | CCCC(=O)C=CC[N+](=O)[O-] | -164.1 | -160.9 | >99 |
| CCC=CC=C(O)CBr | CCCC=CC(=O)CBr | -21.6 | -21.1 | >99 |
| CCCC=CC(O)=CBr | CCCC=CC(=O)CBr | -25.1 | -25.5 | >99 |
| CCC=CCC(O)=CBr | CCCC=CC(=O)CBr | -37.5 | -37.5 | >99 |
| CCC=CCC(=O)CBr | CCCC=CC(=O)CBr | -7.2 | -5.5 | 90 |
| CC=C(O)CC=CCC | CCCC=CC(=O)CC | -48.0 | -47.8 | >99 |
| CC=C(O)C=CCCC | CCCC=CC(=O)CC | -40.9 | -39.5 | >99 |
| CCC=CCC(=O)CC | CCCC=CC(=O)CC | -6.9 | -5.7 | 91 |
| CCC=CC=C(O)CC | CCCC=CC(=O)CC | -33.8 | -33.4 | >99 |
| CCC=CCC(O)=CC(=O)OC | CCCC=CC(=O)CC(=O)OC | 3.9 | 0.5 | 45 |
| CCCC=CC(O)=CC(=O)OC | CCCC=CC(=O)CC(=O)OC | 13.8 | 10.5 | 1 |
| CCC=CC=C(O)C=C(O)OC | CCCC=CC(=O)CC(=O)OC | -106.8 | -108.9 | >99 |
| CCC=CC=C(O)CC(C)(C)C | CCCC=CC(=O)CC(C)(C)C | -30.0 | -29.6 | >99 |
| CCC=CCC(=O)CC(C)(C)C | CCCC=CC(=O)CC(C)(C)C | -5.6 | -5.6 | 90 |
| CCC=CCC(O)=CC(C)(C)C | CCCC=CC(=O)CC(C)(C)C | -51.1 | -52.5 | >99 |
| CCCC=CC(O)=CC(C)(C)C | CCCC=CC(=O)CC(C)(C)C | -44.6 | -43.5 | >99 |
| CCC=CCC(O)=CC(C)=O | CCCC=CC(=O)CC(C)=O | 2.8 | 1.8 | 32 |
| CCC=CC=C(O)C=C(C)O | CCCC=CC(=O)CC(C)=O | -50.3 | -51.7 | >99 |
| C=C(O)C=C(O)C=CCCC | CCCC=CC(=O)CC(C)=O | -60.1 | -62.3 | >99 |
| C=C(O)CC(=O)C=CCCC | CCCC=CC(=O)CC(C)=O | -46.4 | -48.5 | >99 |